Geometry (computed, gas phase, Å, at the energy minimum):

C/N=C(\Cc1ccc(Cl)cc1)C(N)=O, C10H11ClN2O

Rotational constants (GHz): 1.199, 0.303, 0.268

25
C/N=C(\Cc1ccc(Cl)cc1)C(N)=O C10H11ClN2O
C 0.097 1.182 2.445
N -0.298 1.916 1.258
C 0.226 1.639 0.132
C 1.269 0.592 -0.175
C 0.633 -0.767 -0.356
C -0.115 -1.045 -1.502
C -0.722 -2.282 -1.671
C -0.580 -3.250 -0.685
Cl -1.334 -4.796 -0.891
C 0.160 -3.000 0.461
C 0.761 -1.755 0.617
C -0.291 2.416 -1.067
N -1.208 3.353 -0.769
O 0.113 2.178 -2.193
H -0.110 1.792 3.320
H -0.503 0.273 2.515
H 1.149 0.895 2.451
H 1.776 0.886 -1.092
H 2.001 0.552 0.630
H -0.214 -0.285 -2.266
H -1.297 -2.500 -2.559
H 0.266 -3.767 1.213
H 1.345 -1.560 1.507
H -1.620 3.885 -1.511
H -1.504 3.448 0.186

C#C/C=C/O[C@@H](C=C)C(F)F, C8H8F2O

Rotational constants (GHz): 2.017, 0.556, 0.481

19
C#C/C=C/O[C@@H](C=C)C(F)F C8H8F2O
C 2.418 -1.366 3.377
C 1.782 -0.921 2.452
C 1.063 -0.394 1.343
C -0.274 -0.299 1.379
O -1.087 0.194 0.418
C -0.487 0.832 -0.692
C -0.050 -0.121 -1.767
C -0.267 -1.432 -1.730
C -1.558 1.776 -1.211
F -1.800 2.745 -0.300
F -1.104 2.384 -2.336
H 2.972 -1.756 4.193
H 1.630 -0.096 0.473
H -0.846 -0.635 2.231
H 0.349 1.455 -0.359
H 0.453 0.335 -2.609
H -0.765 -1.897 -0.892
H 0.062 -2.067 -2.538
H -2.493 1.265 -1.434

C#C/C=C\O[C@@H](C=C)C(F)F, C8H8F2O

Rotational constants (GHz): 1.769, 0.621, 0.539

19
C#C/C=C\O[C@@H](C=C)C(F)F C8H8F2O
C -0.171 0.039 -3.736
C 0.359 0.658 -2.844
C 0.972 1.408 -1.805
C 1.042 0.989 -0.536
O 0.582 -0.227 -0.160
C 0.349 -0.379 1.226
C -0.980 0.177 1.647
C -1.876 0.660 0.788
C 0.428 -1.874 1.476
F 1.691 -2.309 1.275
F 0.117 -2.121 2.775
H -0.633 -0.512 -4.516
H 1.401 2.370 -2.042
H 1.491 1.594 0.242
H 1.159 0.083 1.801
H -1.181 0.158 2.710
H -2.820 1.047 1.140
H -1.685 0.679 -0.275
H -0.245 -2.439 0.834

OB(O)n1ncnc1CN[C@@H]1CNCCCSC1, C9H18BN5O2S

Rotational constants (GHz): 0.860, 0.162, 0.156

36
OB(O)n1ncnc1CN[C@@H]1CNCCCSC1 C9H18BN5O2S
O -2.044 -1.750 1.409
B -3.342 -1.654 1.095
O -4.275 -2.457 1.644
N -3.818 -0.641 0.106
N -5.165 -0.418 0.001
C -5.248 0.494 -0.940
N -4.054 0.884 -1.468
C -3.187 0.153 -0.797
C -1.717 0.155 -1.057
N -0.959 0.428 0.168
C 0.494 0.569 -0.050
C 1.046 -0.776 -0.544
N 2.471 -0.897 -0.304
C 3.306 0.015 -1.082
C 4.446 0.552 -0.231
C 3.973 1.013 1.144
S 2.550 2.136 1.145
C 1.120 1.028 1.270
H -1.520 -0.983 1.078
H -5.152 -2.223 1.321
H -6.193 0.897 -1.259
H -1.422 -0.825 -1.432
H -1.531 0.890 -1.845
H -1.303 1.300 0.557
H 0.676 1.344 -0.804
H 0.782 -0.904 -1.603
H 0.546 -1.567 0.020
H 2.761 -1.854 -0.435
H 3.694 -0.448 -1.994
H 2.691 0.857 -1.395
H 5.205 -0.221 -0.083
H 4.927 1.377 -0.760
H 4.766 1.564 1.649
H 3.708 0.162 1.765
H 1.381 0.176 1.897
H 0.385 1.624 1.813